Computed reaction thermochemistry (gas phase, 298.15 K, machine-learned potential, ±3 kJ/mol)

reaction: type; reaction enthalpy (kJ/mol); Gibbs energy of reaction (kJ/mol)
C=CC(C)CCF + chlorine (ClCl) = C=CC(C)(Cl)CCF + hydrogen chloride (Cl): chlorination of a saturated carbon; -128.4; -123.1
COCNC(=O)CC(C)(C)C + water (O) = CC(C)(C)CC(=O)O + COCN: hydrolysis of the C(=O)-N bond; 17.1; 10.1
CN(C)CC(C#N)c1ccc(F)cc1 + methane (C) = CN(C)CCC#N + Cc1ccc(F)cc1: exchange of groups with methane; 9.7; -4.7
NC(=S)Cc1ccc(Cl)cc1 + chlorine (ClCl) = NC(=S)Cc1ccc(Cl)c(Cl)c1 + hydrogen chloride (Cl): chlorination of the aromatic ring; -112.9; -110.0
C#CC(C=C)CC(C=C)CCl + hydrogen ([H][H]) = C#CC(C=C)CC(CC)CCl: hydrogenation of the C=C bond; -120.2; -82.9
COCCN(C=O)Cc1ccc([N+](=O)[O-])cc1 + chlorine (ClCl) = COCC(Cl)N(C=O)Cc1ccc([N+](=O)[O-])cc1 + hydrogen chloride (Cl): chlorination of a saturated carbon; -121.0; -117.4